**Reaction enthalpies from bond strengths, calculated (gas phase, 298.15 K, bond dissociation enthalpies in kJ/mol, ±2 kJ/mol)**

CC(=O)N=Cc1cccs1 + hydrogen chloride (Cl) -> CC(=O)N=Cc1sccc1Cl + hydrogen ([H][H]); broken C-H in CC(=O)N=Cc1cccs1 485.6, Cl-H in hydrogen chloride (Cl) 431.1; formed C-Cl in CC(=O)N=Cc1sccc1Cl 410.6, H-H in hydrogen ([H][H]) 435.4; ΔH 916.7 - 846.0 = 70.7 kJ/mol